Conformers (computed, isolated molecules, atoms numbered as in the SMILES, hydrogens last, ±0.1 kcal/mol):

**NC[C@@H](c1ccccc1)C(F)(F)F**

conformer: shape, ΔE (kcal/mol)
1: H14-N1-C2-C3 175°; N1-C2-C3-C4 64°; C2-C3-C4-C5 62°; C2-C3-C10-F11 62°, 0.00
2: H14-N1-C2-C3 72°; N1-C2-C3-C4 161°; C2-C3-C4-C5 56°; C2-C3-C10-F11 179°, 1.17
3: H14-N1-C2-C3 -61°; N1-C2-C3-C4 -53°; C2-C3-C4-C5 84°; C2-C3-C10-F11 63°, 1.25
4: H14-N1-C2-C3 164°; N1-C2-C3-C4 -62°; C2-C3-C4-C5 69°; C2-C3-C10-F11 -64°, 2.20
5: H14-N1-C2-C3 73°; N1-C2-C3-C4 -56°; C2-C3-C4-C5 76°; C2-C3-C10-F11 174°, 2.54

**O=C(O)C[C@@H](O)C(=O)C[C@@H]1CO1**

1: O1-C2-O3-H13 -1°; O1-C2-C4-C5 -24°; C2-C4-C5-O6 -66°; C4-C5-O6-H17 -178°; C4-C5-C7-O8 59°; hydrogen bond O6-H···O12 1.91 Å, 0.00
2: O1-C2-O3-H13 2°; O1-C2-C4-C5 -4°; C2-C4-C5-O6 154°; C4-C5-O6-H17 120°; C4-C5-C7-O8 -115°; hydrogen bond O6-H···O8 1.96 Å, 0.76
3: O1-C2-O3-H13 0°; O1-C2-C4-C5 7°; C2-C4-C5-O6 -63°; C4-C5-O6-H17 59°; C4-C5-C7-O8 38°; hydrogen bond O6-H···O1 2.11 Å, 1.19
4: O1-C2-O3-H13 0°; O1-C2-C4-C5 12°; C2-C4-C5-O6 -63°; C4-C5-O6-H17 57°; C4-C5-C7-O8 26°; hydrogen bond O6-H···O1 2.07 Å, 1.21
5: O1-C2-O3-H13 -1°; O1-C2-C4-C5 26°; C2-C4-C5-O6 -62°; C4-C5-O6-H17 52°; C4-C5-C7-O8 4°; hydrogen bond O6-H···O1 1.99 Å, 1.39

**O=C(O)C[C@@H](O)C(=O)C[C@H]1CO1**

1: O1-C2-O3-H13 -1°; O1-C2-C4-C5 -27°; C2-C4-C5-O6 -66°; C4-C5-O6-H17 -173°; C4-C5-C7-O8 62°; hydrogen bond O6-H···O12 1.98 Å, 0.00
2: O1-C2-O3-H13 0°; O1-C2-C4-C5 -37°; C2-C4-C5-O6 -70°; C4-C5-O6-H17 135°; C4-C5-C7-O8 -134°; hydrogen bond O6-H···O8 1.97 Å, 0.06
3: O1-C2-O3-H13 0°; O1-C2-C4-C5 23°; C2-C4-C5-O6 -62°; C4-C5-O6-H17 53°; C4-C5-C7-O8 12°; hydrogen bond O6-H···O1 2.00 Å, 0.64
4: O1-C2-O3-H13 0°; O1-C2-C4-C5 -39°; C2-C4-C5-O6 -70°; C4-C5-O6-H17 135°; C4-C5-C7-O8 -132°; hydrogen bond O6-H···O8 1.98 Å, 1.17
5: O1-C2-O3-H13 0°; O1-C2-C4-C5 9°; C2-C4-C5-O6 -62°; C4-C5-O6-H17 56°; C4-C5-C7-O8 42°; hydrogen bond O6-H···O1 2.06 Å, 1.52

**N#CCC(=O)OCCO**

1: C2-C3-C4-O5 157°; C3-C4-O6-C7 179°; C4-O6-C7-C8 -175°; O6-C7-C8-O9 63°; C7-C8-O9-H16 -64°, 0.00
2: C2-C3-C4-O5 149°; C3-C4-O6-C7 -176°; C4-O6-C7-C8 90°; O6-C7-C8-O9 -57°; C7-C8-O9-H16 -41°; hydrogen bond O9-H···O5 2.28 Å, 0.60
3: C2-C3-C4-O5 -5°; C3-C4-O6-C7 176°; C4-O6-C7-C8 -90°; O6-C7-C8-O9 55°; C7-C8-O9-H16 45°, 0.79
4: C2-C3-C4-O5 162°; C3-C4-O6-C7 -174°; C4-O6-C7-C8 -71°; O6-C7-C8-O9 95°; C7-C8-O9-H16 -48°; hydrogen bond O9-H···O5 1.95 Å, 0.91
5: C2-C3-C4-O5 -2°; C3-C4-O6-C7 179°; C4-O6-C7-C8 87°; O6-C7-C8-O9 64°; C7-C8-O9-H16 -61°, 1.47

16
N#CCC(=O)OCCO conformer 1, 0.00 kcal/mol
N -2.815 -0.090 -1.652
C -2.451 0.535 -0.751
C -1.982 1.329 0.380
C -0.502 1.164 0.676
O 0.140 1.985 1.270
O -0.037 -0.002 0.232
C 1.370 -0.239 0.445
C 1.675 -1.539 -0.252
O 1.470 -1.451 -1.645
H -2.532 1.039 1.275
H -2.174 2.385 0.206
H 1.932 0.586 0.015
H 1.566 -0.293 1.515
H 1.077 -2.341 0.188
H 2.727 -1.778 -0.104
H 0.536 -1.290 -1.797

16
N#CCC(=O)OCCO conformer 2, 0.60 kcal/mol
N 2.073 -2.730 -1.762
C 2.015 -1.615 -1.467
C 1.973 -0.203 -1.101
C 1.021 0.121 0.033
O 1.221 1.019 0.808
O -0.044 -0.677 0.023
C -1.049 -0.400 1.015
C -2.066 0.585 0.484
O -1.489 1.797 0.050
H 2.963 0.143 -0.818
H 1.649 0.378 -1.965
H -0.562 -0.025 1.913
H -1.519 -1.357 1.224
H -2.810 0.749 1.270
H -2.574 0.163 -0.381
H -0.802 2.051 0.673

16
N#CCC(=O)OCCO conformer 3, 0.79 kcal/mol
N -3.436 2.572 -0.168
C -2.573 1.926 -0.582
C -1.492 1.127 -1.146
C -0.867 0.193 -0.131
O -1.137 0.156 1.038
O 0.033 -0.580 -0.749
C 0.776 -1.470 0.102
C 2.034 -0.798 0.604
O 1.783 0.424 1.263
H -0.710 1.782 -1.528
H -1.860 0.543 -1.988
H 0.138 -1.787 0.924
H 1.026 -2.328 -0.518
H 2.559 -1.509 1.251
H 2.686 -0.558 -0.234
H 1.040 0.307 1.862

16
N#CCC(=O)OCCO conformer 4, 0.91 kcal/mol
N -0.879 -1.263 3.440
C -0.376 -0.388 2.879
C 0.252 0.739 2.197
C 0.353 0.600 0.691
O 0.537 1.557 -0.020
O 0.256 -0.655 0.288
C 0.469 -0.921 -1.123
C -0.650 -0.420 -2.020
O -0.425 0.856 -2.567
H -0.291 1.657 2.412
H 1.266 0.867 2.576
H 0.531 -2.004 -1.153
H 1.420 -0.484 -1.424
H -1.592 -0.470 -1.464
H -0.730 -1.101 -2.865
H -0.141 1.431 -1.848

**Cc1cc(/N=N/c2ncc(S(=O)(=O)CS)c(C(=O)O)n2)ncn1**

1: C3-C4-N5-N6 -29°; N5-N6-C7-N8 -135°; C9-C10-S11-O12 -10°; C10-S11-C14-S15 -60°; S11-C14-S15-H31 -62°, 0.00
2: C3-C4-N5-N6 151°; N5-N6-C7-N8 138°; C9-C10-S11-O12 128°; C10-S11-C14-S15 54°; S11-C14-S15-H31 62°; hydrogen bond O19-H···N20 1.96 Å, 0.09
3: C3-C4-N5-N6 -159°; N5-N6-C7-N8 -53°; C9-C10-S11-O12 126°; C10-S11-C14-S15 52°; S11-C14-S15-H31 62°; hydrogen bond O19-H···N20 1.96 Å, 0.15
4: C3-C4-N5-N6 162°; N5-N6-C7-N8 -125°; C9-C10-S11-O12 143°; C10-S11-C14-S15 60°; S11-C14-S15-H31 62°, 1.10
5: C3-C4-N5-N6 145°; N5-N6-C7-N8 133°; C9-C10-S11-O12 -1°; C10-S11-C14-S15 172°; S11-C14-S15-H31 -71°; hydrogen bond O19-H···N20 1.97 Å, 2.14

**Cc1cc(/N=N\c2ncc(S(=O)(=O)CS)c(C(=O)O)n2)ncn1**

1: C3-C4-N5-N6 -144°; N5-N6-C7-N8 63°; C9-C10-S11-O12 126°; C10-S11-C14-S15 53°; S11-C14-S15-H31 61°; hydrogen bond O19-H···N20 1.97 Å, 0.00
2: C3-C4-N5-N6 145°; N5-N6-C7-N8 -64°; C9-C10-S11-O12 130°; C10-S11-C14-S15 55°; S11-C14-S15-H31 63°; hydrogen bond O19-H···N20 1.97 Å, 0.18
3: C3-C4-N5-N6 147°; N5-N6-C7-N8 -65°; C9-C10-S11-O12 -3°; C10-S11-C14-S15 39°; S11-C14-S15-H31 -90°; hydrogen bond O19-H···N20 1.99 Å, 1.09
4: C3-C4-N5-N6 142°; N5-N6-C7-N8 -61°; C9-C10-S11-O12 -141°; C10-S11-C14-S15 -51°; S11-C14-S15-H31 88°, 2.14